Dissociation curves of hydrogen chloride (Cl) and ethane (CC), Cl···C, computed (isolated molecules, molecules kept rigid in the shapes that they have in contact, zero with the same shapes far apart, machine-learned potential, ±0.1 kcal/mol)

{"distance_angstrom": 3.38, "energy_kcal_per_mol": -0.3}
{"distance_angstrom": 3.58, "energy_kcal_per_mol": -1.2}
{"distance_angstrom": 3.78, "energy_kcal_per_mol": -1.4}
{"distance_angstrom": 3.98, "energy_kcal_per_mol": -1.3}
{"distance_angstrom": 4.18, "energy_kcal_per_mol": -1.1}
{"distance_angstrom": 4.48, "energy_kcal_per_mol": -0.8}
{"distance_angstrom": 4.78, "energy_kcal_per_mol": -0.5}
{"distance_angstrom": 5.28, "energy_kcal_per_mol": -0.3}
{"distance_angstrom": 5.78, "energy_kcal_per_mol": -0.2}
{"distance_angstrom": 6.78, "energy_kcal_per_mol": -0.1}
{"distance_angstrom": 7.78, "energy_kcal_per_mol": 0.0}
{"distance_angstrom": 9.78, "energy_kcal_per_mol": 0.0}